Calculated geometry (isolated molecules, Å, at the energy minimum):

COC(=O)/C(C)=C\[N+](=O)[O-], C5H7NO4:

Rotational constants (GHz): 1.884, 1.080, 0.801

17
COC(=O)/C(C)=C\[N+](=O)[O-]
H -1.88 1.51 0.94
O 1.42 -2.58 2.03
C 0.22 0.44 -0.57
H -1.04 1.43 2.50
O 1.60 -1.67 0.06
H -1.05 -1.02 -3.12
C -0.90 1.50 1.42
N 1.19 -1.69 1.21
H 0.69 -0.69 -2.88
O -0.58 -0.36 -1.28
O 1.01 1.22 -1.03
C 0.38 -0.59 1.69
H 0.19 -0.65 2.75
H -0.43 0.66 -3.09
H -0.41 2.44 1.18
C -0.32 -0.34 -2.69
C -0.08 0.37 0.89

COC(=O)/C(C)=C/c1ccc(N)cc1, C11H13NO2:

Rotational constants (GHz): 2.072, 0.280, 0.252

27
COC(=O)/C(C)=C/c1ccc(N)cc1
H 0.26 2.51 0.57
C -4.83 -0.15 -0.58
C 3.39 1.30 0.09
C 2.37 2.19 0.41
N 4.72 1.70 0.10
H 3.82 -0.69 -0.60
C 0.68 0.50 -0.05
H 5.39 0.96 0.21
C -0.63 -2.31 0.46
H -5.18 0.84 -0.86
H -1.29 -2.91 1.08
C 1.71 -0.39 -0.38
C -0.74 0.16 -0.11
H -0.38 -2.92 -0.41
H -1.40 0.99 -0.31
C 3.04 0.01 -0.32
C -1.32 -1.04 0.07
C 1.04 1.80 0.33
O -3.40 -2.21 0.08
H 1.48 -1.38 -0.73
H 4.92 2.47 0.72
C -2.80 -1.17 -0.08
H -5.07 -0.87 -1.35
H 0.29 -2.10 1.01
H -5.28 -0.46 0.36
H 2.61 3.20 0.71
O -3.41 -0.02 -0.43

COC(=O)/C(C)=C\c1ccc(N)cc1, C11H13NO2:

Rotational constants (GHz): 1.273, 0.420, 0.349

27
COC(=O)/C(C)=C\c1ccc(N)cc1
H -4.06 1.14 2.81
C -1.51 1.02 2.40
H -3.02 -0.76 -0.06
C 0.06 0.83 -3.05
H -0.75 0.10 -3.07
C 1.42 -0.50 -1.72
H 0.60 1.09 2.74
O 1.43 -1.35 -2.58
C -0.90 -0.65 0.27
H 0.69 0.69 -3.92
C 2.14 -0.64 -0.42
H 4.14 -0.38 -1.16
C 1.55 -0.44 0.77
O 0.81 0.68 -1.84
H -1.74 1.67 3.23
H 2.18 -0.53 1.65
C 0.14 -0.13 1.03
H 3.62 -2.05 -1.05
N -3.87 0.87 1.86
C -2.22 -0.34 0.55
H 4.04 -1.16 0.43
C -0.19 0.69 2.11
H -0.34 1.84 -3.01
H -0.69 -1.33 -0.54
H -4.55 0.21 1.52
C -2.55 0.51 1.61
C 3.57 -1.08 -0.55

COC(=O)/C(C)=C/c1ccccc1, C11H12O2:

Rotational constants (GHz): 2.098, 0.370, 0.326

25
COC(=O)/C(C)=C/c1ccccc1
C -2.51 -0.13 3.18
C -0.95 0.07 0.86
C -2.59 1.00 2.38
H 1.78 -0.12 -4.56
C 2.00 -0.86 0.39
C 1.46 0.82 -4.12
H -3.25 1.81 2.66
H -0.67 0.75 -1.17
H -1.90 1.98 0.60
O 2.83 -0.30 -2.22
C -1.83 1.10 1.23
H -0.26 -1.90 1.38
H -3.11 -0.21 4.08
C 1.70 0.02 -1.94
O 0.87 0.60 -2.83
C -1.67 -1.17 2.81
C -0.89 -1.07 1.67
H 2.31 1.48 -4.03
C 1.09 -0.20 -0.60
C -0.17 0.22 -0.37
H 0.68 1.28 -4.71
H 2.02 -1.94 0.25
H 1.68 -0.65 1.41
H -1.62 -2.07 3.42
H 3.01 -0.50 0.25

COC(=O)/C=C(/C)C(=O)OC, C7H10O4:

Rotational constants (GHz): 1.687, 0.745, 0.580

21
COC(=O)/C=C(/C)C(=O)OC
O -0.93 0.90 -0.88
C -0.33 0.00 -1.42
C -1.65 0.29 -3.32
C -1.23 0.97 2.67
O -0.55 -0.00 1.88
C 1.20 -0.58 0.42
C 0.79 -0.77 -0.83
H 2.02 -1.88 1.91
H -1.40 1.34 -3.40
H -2.57 0.19 -2.75
H -1.75 -0.16 -4.30
H 1.28 -1.49 -1.47
C 0.58 0.44 1.32
H -2.10 0.47 3.07
O -0.59 -0.42 -2.67
C 2.35 -1.32 1.03
H 2.79 -2.01 0.31
O 1.09 1.51 1.56
H -0.59 1.32 3.48
H -1.52 1.81 2.05
H 3.11 -0.61 1.36

COC(=O)/C=C(/C)C(F)(F)F, C6H7F3O2:

Rotational constants (GHz): 1.810, 0.810, 0.674

18
COC(=O)/C=C(/C)C(F)(F)F
F 0.12 -0.54 2.86
H 2.96 0.96 0.90
H 1.93 0.22 -1.05
H 1.89 1.51 2.20
H 2.55 -0.11 2.25
C 1.01 0.02 -0.52
H -3.13 0.51 -1.80
C -0.24 -0.15 1.63
O 0.03 -1.34 -2.20
O -1.21 0.27 -1.24
H -2.58 -1.19 -1.76
H -2.07 -0.13 -3.09
F -0.98 -1.13 1.11
C 0.99 0.16 0.80
C -0.10 -0.45 -1.40
F -1.02 0.92 1.77
C 2.17 0.66 1.58
C -2.32 -0.17 -2.03